Calculated isomers (isolated molecules, 298.15 K)

C15H20N4 (±3 kJ/mol)

| isomer | enthalpy above the lowest of these (kJ/mol) |
| --- | --- |
| c1cn(CCCc2ccc3c(c2)CCNCN3)cn1 | 0.0 |
| C[C@@H](c1cccnc1)[C@H]1C[C@H](N(C)C)c2[nH]ncc21 | 86.5 |
| CCc1cccc(/C=C(/N(C)C)n2cnnc2)c1C | 89.4 |
| C[C@@H](C#Cc1ccncn1)[C@@H]1C[C@@H]2CNCC[C@@H]2N1 | 166.3 |
| C#C[C@@H]1[C@H](C/N=N/c2ccncn2)CCCC[C@@H]1C | 276.9 |
| C(#C[C@@]12CCCC[C@@]13CCCCC[C@H]32)c1nnn[nH]1 | 298.1 |

C6H15NOSi (±1.7 kJ/mol)

| isomer | enthalpy above the lowest of these (kJ/mol) |
| --- | --- |
| C[Si](C)(C)CC(=O)CN | 0.0 |
| CC(C)(C)C[C@@H]([SiH3])N=O | 332.1 |

C12H21NO2S2 (±1.1 kJ/mol)

| isomer | enthalpy above the lowest of these (kJ/mol) |
| --- | --- |
| C1CC[C@@H](N[C@@H]2CC[C@H]3OCOC[C@@H]3S2)SC1 | 0.0 |
| C1CC[C@@H](N[C@@H]2CC[C@H]3OCOC[C@H]3S2)SC1 | 14.6 |
| C1CC[C@@H](N[C@@H]2CC[C@@H]3OCOC[C@@H]3S2)SC1 | 16.1 |
| C1CC[C@@H](N[C@H]2CC[C@@H]3OCOC[C@@H]3S2)SC1 | 18.9 |

C18H32N6 (±1.4 kJ/mol)

| isomer | enthalpy above the lowest of these (kJ/mol) |
| --- | --- |
| C[C@@H]1C[C@@H]2NCN[C@]2(C[C@H]2CCCCN2CCCn2cncn2)C1 | 0.0 |
| C[C@@H]1C[C@@H]2NCN[C@]2(C[C@@H]2CCCCN2CCCn2cncn2)C1 | 12.0 |
| C[C@@H]1C[C@@H]2NCN[C@@]2(C[C@H]2CCCCN2CCCn2cncn2)C1 | 78.4 |
| C[C@@H]1C[C@@H]2NCN[C@@]2(C[C@@H]2CCCCN2CCCn2cncn2)C1 | 86.0 |

C6H9BO2 (±0.8 kJ/mol)

| isomer | enthalpy above the lowest of these (kJ/mol) |
| --- | --- |
| C#CC[C@@H]1C[C@H]1B(O)O | 0.0 |
| C#CC[C@@H]1C[C@@H]1B(O)O | 6.2 |

C9H16O3 (±2 kJ/mol)

| isomer | enthalpy above the lowest of these (kJ/mol) |
| --- | --- |
| C=C[C@@H](O)C(=O)OCC(C)(C)C | 0.0 |
| CC(C)[C@@H](O)C(=O)OCC1CC1 | 28.8 |
| CC(C)COC(=O)[C@@H](O)C1CC1 | 29.3 |
| CO[C@@H]1CO[C@@H]2CC[C@H](O)[C@@H]2C1 | 51.8 |